Calculated electron affinities of radicals (isolated molecules, 298.15 K, ±0.018 eV):

| radical | anion | electron affinity (eV) |
| --- | --- | --- |
| [S]n1ccnn1 | [S-]n1ccnn1 | 2.856 |